Geometry (calculated, isolated molecules, Å, at the energy minimum)

C[C@@H](CC(F)(F)F)[C@H]1C[C@@H](Br)CCCCN1, C11H19BrF3N:

Rotational constants (GHz): 0.501, 0.199, 0.153

35
C[C@@H](CC(F)(F)F)[C@H]1C[C@@H](Br)CCCCN1 C11H19BrF3N
C 2.431 -0.569 1.046
C 1.764 -0.286 -0.295
C 1.746 -1.499 -1.222
C 3.096 -2.008 -1.643
F 3.755 -2.631 -0.656
F 3.895 -1.024 -2.084
F 2.981 -2.893 -2.644
C 0.323 0.214 -0.066
C -0.316 0.712 -1.364
C -1.360 1.797 -1.160
Br -1.979 2.326 -2.954
C -2.586 1.460 -0.318
C -2.385 1.532 1.212
C -2.333 0.195 1.954
C -0.994 -0.529 1.914
N -0.481 -0.821 0.583
H 3.478 -0.839 0.931
H 1.921 -1.385 1.558
H 2.382 0.317 1.680
H 2.307 0.521 -0.794
H 1.219 -2.325 -0.745
H 1.225 -1.258 -2.149
H 0.413 1.066 0.616
H 0.458 1.112 -2.020
H -0.775 -0.124 -1.900
H -0.890 2.703 -0.780
H -3.358 2.177 -0.590
H -2.968 0.480 -0.615
H -3.225 2.096 1.617
H -1.496 2.122 1.449
H -3.109 -0.463 1.551
H -2.590 0.361 3.003
H -0.238 0.062 2.435
H -1.086 -1.466 2.470
H -1.227 -1.132 -0.021

C[C@@H](CC(F)(F)F)[C@H]1C[C@H](Br)CCCCN1, C11H19BrF3N:

Rotational constants (GHz): 0.454, 0.280, 0.191

35
C[C@@H](CC(F)(F)F)[C@H]1C[C@H](Br)CCCCN1 C11H19BrF3N
C -1.249 0.498 2.655
C -1.444 0.254 1.159
C -1.614 1.543 0.352
C -2.758 2.414 0.797
F -3.000 3.378 -0.099
F -2.524 3.029 1.966
F -3.894 1.718 0.945
C -0.317 -0.625 0.587
C -0.611 -1.045 -0.870
C 0.036 -0.157 -1.938
Br -1.264 0.114 -3.399
C 1.306 -0.710 -2.565
C 2.542 -0.716 -1.662
C 2.459 -1.611 -0.422
C 2.115 -0.854 0.855
N 0.973 0.043 0.713
H -0.977 -0.433 3.153
H -0.469 1.235 2.857
H -2.160 0.873 3.114
H -2.359 -0.330 1.037
H -0.714 2.157 0.388
H -1.818 1.311 -0.694
H -0.327 -1.543 1.196
H -0.288 -2.072 -1.041
H -1.692 -1.051 -1.001
H 0.211 0.846 -1.563
H 1.536 -0.116 -3.449
H 1.103 -1.727 -2.913
H 2.769 0.307 -1.354
H 3.375 -1.047 -2.284
H 1.747 -2.421 -0.589
H 3.421 -2.097 -0.250
H 1.963 -1.577 1.669
H 2.970 -0.232 1.125
H 0.954 0.644 1.524